Conformers, calculated (isolated molecules, atoms numbered as in the SMILES, hydrogens last, ±0.004 eV)

**C=C/C=C/C(=O)B(O)O**

| conformer | shape | relative energy (eV) |
| --- | --- | --- |
| 1 | C1-C2-C3-C4 -180°; C3-C4-C5-O6 179°; C4-C5-B7-O8 0°; C5-B7-O8-H15 -180°; C5-B7-O9-H16 0°; hydrogen bond O9-H···O6 2.14 Å | 0.000 |
| 2 | C1-C2-C3-C4 179°; C3-C4-C5-O6 -2°; C4-C5-B7-O8 -180°; C5-B7-O8-H15 0°; C5-B7-O9-H16 -180°; hydrogen bond O8-H···O6 2.25 Å | 0.047 |
| 3 | C1-C2-C3-C4 27°; C3-C4-C5-O6 -158°; C4-C5-B7-O8 22°; C5-B7-O8-H15 2°; C5-B7-O9-H16 -3°; hydrogen bond O9-H···O6 2.28 Å | 0.320 |
| 4 | C1-C2-C3-C4 -179°; C3-C4-C5-O6 -177°; C4-C5-B7-O8 123°; C5-B7-O8-H15 176°; C5-B7-O9-H16 -174° | 0.372 |

**NCNC(=O)OCBr**

| conformer | shape | relative energy (eV) |
| --- | --- | --- |
| 1 | H9-N1-C2-N3 -58°; N1-C2-N3-C4 -67°; C2-N3-C4-O5 -7°; N3-C4-O6-C7 -172°; C4-O6-C7-Br8 85° | 0.000 |
| 2 | H9-N1-C2-N3 63°; N1-C2-N3-C4 -69°; C2-N3-C4-O5 -4°; N3-C4-O6-C7 172°; C4-O6-C7-Br8 -86° | 0.013 |
| 3 | H9-N1-C2-N3 -167°; N1-C2-N3-C4 -82°; C2-N3-C4-O5 -13°; N3-C4-O6-C7 -175°; C4-O6-C7-Br8 85° | 0.061 |
| 4 | H9-N1-C2-N3 56°; N1-C2-N3-C4 -165°; C2-N3-C4-O5 -169°; N3-C4-O6-C7 -175°; C4-O6-C7-Br8 86° | 0.177 |
| 5 | H9-N1-C2-N3 -63°; N1-C2-N3-C4 -174°; C2-N3-C4-O5 178°; N3-C4-O6-C7 173°; C4-O6-C7-Br8 -87° | 0.181 |

**CC(=O)NC[C@@H](C)c1cncnc1N**

| conformer | shape | relative energy (eV) |
| --- | --- | --- |
| 1 | C1-C2-N4-C5 -178°; C2-N4-C5-C6 -88°; N4-C5-C6-C7 27°; C5-C6-C8-C9 115°; N12-C13-N14-H27 -167°; hydrogen bond N14-H···O3 1.98 Å | 0.000 |
| 2 | C1-C2-N4-C5 -176°; C2-N4-C5-C6 107°; N4-C5-C6-C7 -173°; C5-C6-C8-C9 124°; N12-C13-N14-H27 -8°; hydrogen bond N14-H···O3 2.02 Å | 0.033 |
| 3 | C1-C2-N4-C5 174°; C2-N4-C5-C6 -73°; N4-C5-C6-C7 177°; C5-C6-C8-C9 117°; N12-C13-N14-H27 153° | 0.099 |
| 4 | C1-C2-N4-C5 175°; C2-N4-C5-C6 -72°; N4-C5-C6-C7 -173°; C5-C6-C8-C9 123°; N12-C13-N14-H27 151° | 0.099 |
| 5 | C1-C2-N4-C5 172°; C2-N4-C5-C6 -95°; N4-C5-C6-C7 -83°; C5-C6-C8-C9 -108°; N12-C13-N14-H27 133° | 0.103 |

**N#Cc1ccc(/C=C\c2cccc(S)c2)cc1**

| conformer | shape | relative energy (eV) |
| --- | --- | --- |
| 1 | C5-C6-C7-C8 41°; C7-C8-C9-C10 -142°; C12-C13-S14-H25 169° | 0.000 |
| 2 | C5-C6-C7-C8 143°; C7-C8-C9-C10 142°; C12-C13-S14-H25 6° | 0.007 |
| 3 | C5-C6-C7-C8 144°; C7-C8-C9-C10 -42°; C12-C13-S14-H25 -5° | 0.013 |
| 4 | C5-C6-C7-C8 -144°; C7-C8-C9-C10 42°; C12-C13-S14-H25 -2° | 0.014 |

**NC(=O)c1cccc(CCl)c1**

| conformer | shape | relative energy (eV) |
| --- | --- | --- |
| 1 | H12-N1-C2-O3 159°; N1-C2-C4-C5 158°; C7-C8-C9-Cl10 -101° | 0.000 |
| 2 | H12-N1-C2-O3 -10°; N1-C2-C4-C5 22°; C7-C8-C9-Cl10 -84° | 0.003 |

**CC/C=C/C=C\C=C/CC#N**

| conformer | shape | relative energy (eV) |
| --- | --- | --- |
| 1 | C1-C2-C3-C4 -119°; C3-C4-C5-C6 180°; C5-C6-C7-C8 -180°; C7-C8-C9-C10 122° | 0.000 |
| 2 | C1-C2-C3-C4 119°; C3-C4-C5-C6 179°; C5-C6-C7-C8 178°; C7-C8-C9-C10 118° | 0.000 |
| 3 | C1-C2-C3-C4 0°; C3-C4-C5-C6 -180°; C5-C6-C7-C8 -180°; C7-C8-C9-C10 -119° | 0.002 |
| 4 | C1-C2-C3-C4 118°; C3-C4-C5-C6 171°; C5-C6-C7-C8 -54°; C7-C8-C9-C10 117° | 0.002 |
| 5 | C1-C2-C3-C4 5°; C3-C4-C5-C6 -176°; C5-C6-C7-C8 57°; C7-C8-C9-C10 -123° | 0.020 |